**Reaction thermochemistry, calculated (isolated molecules, 298.15 K, ±2 kJ/mol)**

| reaction | type | ΔH (kJ/mol) |
| --- | --- | --- |
| NCCC([SiH3])(Cl)CO + Cl → NCCC([SiH3])CO + ClCl | reverse of the chlorination of a saturated carbon | 128.0 |
| NC(Cl)CC([SiH3])CO + Cl → NCCC([SiH3])CO + ClCl | reverse of the chlorination of a saturated carbon | 151.1 |
| C=C([SiH3])CCN + O → NCCC([SiH3])CO | reverse of the loss of water | -30.4 |
| CCC([SiH3])CO + CN → NCCC([SiH3])CO + C | reverse of the exchange of groups with methane | -29.9 |
| NCCC([SiH3])C=O + [H][H] → NCCC([SiH3])CO | reverse of the loss of hydrogen from the alcohol | -62.7 |
| CC([SiH3])CO + CCN → NCCC([SiH3])CO + C | reverse of the exchange of groups with methane | -19.3 |
| O=CC(CC(F)F)C(O)Cl + Cl → O=CC(CO)CC(F)F + ClCl | reverse of the chlorination of a saturated carbon | 133.8 |
| O=C(O)C(CO)CC(F)F + O → O=CC(CO)CC(F)F + OO | reverse of the oxidation of the C(=O)-H group with hydrogen peroxide | 372.5 |
| CC=O + OCCCC(F)F → O=CC(CO)CC(F)F + C | reverse of the exchange of groups with methane | -13.6 |
| OCC(CO)CC(F)F → O=CC(CO)CC(F)F + [H][H] | reverse of the hydrogenation of the C=O bond | 74.7 |
| C=C(C=O)CC(F)F + O → O=CC(CO)CC(F)F | reverse of the loss of water | -19.0 |
| OCC(CC(F)F)C(O)O → O=CC(CO)CC(F)F + O | reverse of the hydration of the carbonyl group | 36.9 |
| COC(O)C(CO)CC(F)F → O=CC(CO)CC(F)F + CO | reverse of the addition of methanol to the carbonyl group | 53.0 |
| CN=CC(CO)CC(F)F + O → O=CC(CO)CC(F)F + CN | reverse of the imine formation with methylamine | 29.4 |
| CCO + OCCB(O)O → OCC(CO)B(O)O + C | reverse of the exchange of groups with methane | -14.1 |
| C=C(CO)B(O)O + O → OCC(CO)B(O)O | reverse of the loss of water | -29.2 |
| OCC(Cl)(CO)B(O)O + Cl → OCC(CO)B(O)O + ClCl | reverse of the chlorination of a saturated carbon | 139.0 |
| OCC(B(O)O)C(O)Cl + Cl → OCC(CO)B(O)O + ClCl | reverse of the chlorination of a saturated carbon | 145.4 |
| CC(CO)B(O)O + CO → OCC(CO)B(O)O + C | reverse of the exchange of groups with methane | -29.3 |
| O=CC(CO)B(O)O + [H][H] → OCC(CO)B(O)O | reverse of the loss of hydrogen from the alcohol | -69.5 |
| OCC(CO)C1CC1Cl + Cl → OCC(CO)C1CC1 + ClCl | reverse of the chlorination of a saturated carbon | 118.9 |
| CC(CO)C1CC1 + CO → OCC(CO)C1CC1 + C | reverse of the exchange of groups with methane | -25.2 |
| O=CC(CO)C1CC1 + [H][H] → OCC(CO)C1CC1 | reverse of the loss of hydrogen from the alcohol | -68.7 |
| C=C(CO)C1CC1 + O → OCC(CO)C1CC1 | reverse of the loss of water | -35.7 |
| OCC(C(O)Cl)C1CC1 + Cl → OCC(CO)C1CC1 + ClCl | reverse of the chlorination of a saturated carbon | 149.8 |
| CC1CC1 + OCCCO → OCC(CO)C1CC1 + C | reverse of the exchange of groups with methane | -17.8 |
| CC(C)C(CO)CO → OCC(CO)C1CC1 + [H][H] | reverse of the opening of the three-membered ring with hydrogen | 151.5 |
| CCCC(CO)CO → OCC(CO)C1CC1 + [H][H] | reverse of the opening of the three-membered ring with hydrogen | 147.4 |
| OCCC(CO)CO + Cl → OCC(CO)CCCl + O | reverse of the exchange of chlorine for hydroxyl | -26.3 |
| C=C(CO)CCCl + O → OCC(CO)CCCl | reverse of the loss of water | -33.2 |
| O=CC(CO)CCCl + [H][H] → OCC(CO)CCCl | reverse of the loss of hydrogen from the alcohol | -66.8 |
| OCC(CO)C(Cl)CCl + Cl → OCC(CO)CCCl + ClCl | reverse of the chlorination of a saturated carbon | 130.9 |
| OCC(CCCl)C(O)Cl + Cl → OCC(CO)CCCl + ClCl | reverse of the chlorination of a saturated carbon | 150.8 |
| C=CC(CO)CO + Cl → OCC(CO)CCCl | reverse of the loss of hydrogen chloride | -60.9 |
| CCC(CO)CO + CCl → OCC(CO)CCCl + C | reverse of the exchange of groups with methane | -19.3 |
| CC(CO)CO + CCCl → OCC(CO)CCCl + C | reverse of the exchange of groups with methane | -7.9 |
| CB(O)O + CC(F)CO → OCC(F)CB(O)O + C | reverse of the exchange of groups with methane | -8.6 |
| OB(O)CC(F)C(O)Cl + Cl → OCC(F)CB(O)O + ClCl | reverse of the chlorination of a saturated carbon | 131.8 |
| CC(F)CB(O)O + CO → OCC(F)CB(O)O + C | reverse of the exchange of groups with methane | -21.1 |
| C=C(F)CB(O)O + O → OCC(F)CB(O)O | reverse of the loss of water | -30.8 |
| O=CC(F)CB(O)O + [H][H] → OCC(F)CB(O)O | reverse of the loss of hydrogen from the alcohol | -81.1 |
| OCC(F)C(Cl)B(O)O + Cl → OCC(F)CB(O)O + ClCl | reverse of the chlorination of a saturated carbon | 114.3 |
| O=CC(F)CC(F)(F)F + [H][H] → OCC(F)CC(F)(F)F | reverse of the loss of hydrogen from the alcohol | -90.5 |
| CCO + FCCC(F)(F)F → OCC(F)CC(F)(F)F + C | reverse of the exchange of groups with methane | -28.7 |
| OCC(F)(Cl)CC(F)(F)F + Cl → OCC(F)CC(F)(F)F + ClCl | reverse of the chlorination of a saturated carbon | 121.2 |
| C=C(F)CC(F)(F)F + O → OCC(F)CC(F)(F)F | reverse of the loss of water | -37.1 |
| OC(Cl)C(F)CC(F)(F)F + Cl → OCC(F)CC(F)(F)F + ClCl | reverse of the chlorination of a saturated carbon | 130.8 |
| CCC(F)(F)F + OCCF → OCC(F)CC(F)(F)F + C | reverse of the exchange of groups with methane | -15.9 |
| CC(F)CO + CO → OCC(F)CO + C | reverse of the exchange of groups with methane | -19.0 |
| O=CC(F)CO + [H][H] → OCC(F)CO | reverse of the loss of hydrogen from the alcohol | -88.1 |
| OCC(F)(Cl)CO + Cl → OCC(F)CO + ClCl | reverse of the chlorination of a saturated carbon | 131.8 |
| OCC(F)C(O)Cl + Cl → OCC(F)CO + ClCl | reverse of the chlorination of a saturated carbon | 134.5 |
| CCO + OCCF → OCC(F)CO + C | reverse of the exchange of groups with methane | -27.5 |
| C=C(F)CO + O → OCC(F)CO | reverse of the loss of water | -39.1 |
| OC=CCC(F)F + O → OCC(O)CC(F)F | reverse of the loss of water | -36.4 |
| OC(Cl)C(O)CC(F)F + Cl → OCC(O)CC(F)F + ClCl | reverse of the chlorination of a saturated carbon | 137.8 |
| O=C(CO)CC(F)F + [H][H] → OCC(O)CC(F)F | reverse of the loss of hydrogen from the alcohol | -68.1 |
| OCC(O)CC(F)(F)Cl + Cl → OCC(O)CC(F)F + ClCl | reverse of the chlorination of a saturated carbon | 122.0 |
| CCC(O)CO + FCF → OCC(O)CC(F)F + C | reverse of the exchange of groups with methane | -40.5 |
| CCC(F)F + OCCO → OCC(O)CC(F)F + C | reverse of the exchange of groups with methane | -28.1 |
| O=CC(O)CC(F)F + [H][H] → OCC(O)CC(F)F | reverse of the loss of hydrogen from the alcohol | -77.6 |
| C=C(O)CC(F)F + O → OCC(O)CC(F)F | reverse of the loss of water | -23.7 |
| CC(S)CS + CO → OCC(S)CS + C | reverse of the exchange of groups with methane | -26.8 |
| CCS + OCCS → OCC(S)CS + C | reverse of the exchange of groups with methane | -18.7 |
| C=C(S)CS + O → OCC(S)CS | reverse of the loss of water | -31.2 |
| OCC(S)(Cl)CS + Cl → OCC(S)CS + ClCl | reverse of the chlorination of a saturated carbon | 125.2 |
| O=CC(S)CS + [H][H] → OCC(S)CS | reverse of the loss of hydrogen from the alcohol | -74.5 |
| OC(Cl)C(S)CS + Cl → OCC(S)CS + ClCl | reverse of the chlorination of a saturated carbon | 146.5 |
| C=C([SiH3])CO + Br → OCC([SiH3])CBr | reverse of the loss of hydrogen bromide | -69.9 |
| NCC([SiH3])CO + Br → OCC([SiH3])CBr + N | reverse of the exchange of bromine for amino | -16.7 |
| C=C([SiH3])CBr + O → OCC([SiH3])CBr | reverse of the loss of water | -35.1 |
| CCO + [SiH3]CCBr → OCC([SiH3])CBr + C | reverse of the exchange of groups with methane | -13.6 |
| O=CC([SiH3])CBr + [H][H] → OCC([SiH3])CBr | reverse of the loss of hydrogen from the alcohol | -71.4 |
| OCC([SiH3])CCl + Br → OCC([SiH3])CBr + Cl | reverse of the exchange of bromine for chlorine | -9.8 |
| OC(Cl)C([SiH3])CBr + Cl → OCC([SiH3])CBr + ClCl | reverse of the chlorination of a saturated carbon | 142.3 |
| OCC([SiH3])C(Cl)Br + Cl → OCC([SiH3])CBr + ClCl | reverse of the chlorination of a saturated carbon | 110.6 |
| OCC([SiH3])(Cl)CO + Cl → OCC([SiH3])CO + ClCl | reverse of the chlorination of a saturated carbon | 130.2 |
| O=CC([SiH3])CO + [H][H] → OCC([SiH3])CO | reverse of the loss of hydrogen from the alcohol | -62.7 |
| CCO + OCC[SiH3] → OCC([SiH3])CO + C | reverse of the exchange of groups with methane | -15.9 |
| CC([SiH3])CO + CO → OCC([SiH3])CO + C | reverse of the exchange of groups with methane | -31.3 |
| C=C([SiH3])CO + O → OCC([SiH3])CO | reverse of the loss of water | -36.8 |
| OCC([SiH3])C(O)Cl + Cl → OCC([SiH3])CO + ClCl | reverse of the chlorination of a saturated carbon | 149.0 |